Enthalpies of isomers, calculated (isolated molecules, 298.15 K)

C11H15N3OS (±0.3 kcal/mol)

{"isomer": "O=C[C@@H](S[C@@H]1CCCNC1)c1cccnn1", "relative_enthalpy_kcal_per_mol": 0.9}
{"isomer": "O=C[C@@H](S[C@H]1CCCNC1)c1cccnn1", "relative_enthalpy_kcal_per_mol": 0.0}

C9H18F3N3O3S (±0.3 kcal/mol)

{"isomer": "C[C@@H](CCN)O[C@H]1CC[C@H](S(N)(=O)=O)N1C(F)(F)F", "relative_enthalpy_kcal_per_mol": 2.3}
{"isomer": "C[C@@H](CCN)O[C@H]1CC[C@@H](S(N)(=O)=O)N1C(F)(F)F", "relative_enthalpy_kcal_per_mol": 0.0}
{"isomer": "C[C@@H](CCN)O[C@@H]1CC[C@H](S(N)(=O)=O)N1C(F)(F)F", "relative_enthalpy_kcal_per_mol": 0.9}
{"isomer": "C[C@@H](CCN)O[C@@H]1CC[C@@H](S(N)(=O)=O)N1C(F)(F)F", "relative_enthalpy_kcal_per_mol": 2.1}

C15H24N2 (±0.3 kcal/mol)

{"isomer": "C[C@@H](C1CCCCCC1)[C@@H](N)c1cccnc1", "relative_enthalpy_kcal_per_mol": 0.1}
{"isomer": "C[C@@H](C1CCCCCC1)[C@H](N)c1cccnc1", "relative_enthalpy_kcal_per_mol": 0.0}

C17H21ClN4 (±0.3 kcal/mol)

{"isomer": "Cl[C@@H]1NNC[C@@H]1[C@@H](CCc1cccnn1)Cc1ccccc1", "relative_enthalpy_kcal_per_mol": 0.2}
{"isomer": "Cl[C@@H]1NNC[C@H]1[C@@H](CCc1cccnn1)Cc1ccccc1", "relative_enthalpy_kcal_per_mol": 0.0}
{"isomer": "Cl[C@@H]1NNC[C@H]1[C@H](CCc1cccnn1)Cc1ccccc1", "relative_enthalpy_kcal_per_mol": 1.8}
{"isomer": "Cl[C@@H]1NNC[C@@H]1[C@H](CCc1cccnn1)Cc1ccccc1", "relative_enthalpy_kcal_per_mol": 1.6}

C11H14O3S (±0.2 kcal/mol)

{"isomer": "CS(=O)(=O)O/C=C/CCc1ccccc1", "relative_enthalpy_kcal_per_mol": 1.1}
{"isomer": "CS(=O)(=O)O/C=C\\CCc1ccccc1", "relative_enthalpy_kcal_per_mol": 0.0}

C11H17F3O2S (±0.3 kcal/mol)

{"isomer": "C[C@@]1(CCC[C@H]2CCCS2)O[C@H]1OC(F)(F)F", "relative_enthalpy_kcal_per_mol": 0.8}
{"isomer": "C[C@@]1(CCC[C@@H]2CCCS2)O[C@@H]1OC(F)(F)F", "relative_enthalpy_kcal_per_mol": 0.0}
{"isomer": "C[C@@]1(CCC[C@@H]2CCCS2)O[C@H]1OC(F)(F)F", "relative_enthalpy_kcal_per_mol": 0.0}
{"isomer": "C[C@@]1(CCC[C@H]2CCCS2)O[C@@H]1OC(F)(F)F", "relative_enthalpy_kcal_per_mol": 0.6}

C4H7ClN2O (±0.18 kcal/mol)

{"isomer": "NCCC(=O)/N=C\\Cl", "relative_enthalpy_kcal_per_mol": 0.0}
{"isomer": "NCCC(=O)/N=C/Cl", "relative_enthalpy_kcal_per_mol": 1.2}

C12H13N9O3 (±1 kcal/mol)

{"isomer": "N[C@@H](c1cccc([C@H](C=O)Nc2nnno2)c1)[C@H](O)n1cnnn1", "relative_enthalpy_kcal_per_mol": 43.9}
{"isomer": "CCOc1nc(NC(C)=O)cc([C@@H](O)c2nnc3[nH]nnc3n2)n1", "relative_enthalpy_kcal_per_mol": 0.0}